Computed reaction enthalpies from bond strengths (gas phase, 298.15 K, bond dissociation enthalpies in kcal/mol, ±0.6 kcal/mol)

COP(=O)(CC(=O)NCC(=O)O)OC + [H][H] (hydrogen) -> COP(=O)(CC(N)=O)OC + CC(=O)O (acetic acid)
Broken: N-C in COP(=O)(CC(=O)NCC(=O)O)OC 94.9, H-H in [H][H] (hydrogen) 104.1
Formed: N-H in COP(=O)(CC(N)=O)OC 114.1, C-H in CC(=O)O (acetic acid) 98.6
ΔH = 199.0 - 212.7 = -13.7 kcal/mol

COP(=O)(CC(=O)NCOC(C)=O)OC + Cl (hydrogen chloride) -> CC(=O)OCNCl + COP(=O)(CC=O)OC
Broken: N-C in COP(=O)(CC(=O)NCOC(C)=O)OC 103.2, Cl-H in Cl (hydrogen chloride) 103.0
Formed: N-Cl in CC(=O)OCNCl 62.0, C-H in COP(=O)(CC=O)OC 90.6
ΔH = 206.2 - 152.6 = 53.6 kcal/mol

COP(=O)(OC)OCC(=O)NCN + CCl (chloromethane) -> CCNC(=O)COP(=O)(OC)OC + NCl
Broken: C-N in COP(=O)(OC)OCC(=O)NCN 82.6, C-Cl in CCl (chloromethane) 83.6
Formed: C-C in CCNC(=O)COP(=O)(OC)OC 83.6, N-Cl in NCl 61.3
ΔH = 166.2 - 144.9 = 21.3 kcal/mol